Electron affinities of radicals, calculated (isolated molecules, 298.15 K, ±0.6 kcal/mol):

{"radical": "N#CC(N)(F)Cc1ccc([NH])cc1", "anion": "N#CC(N)(F)Cc1ccc([NH-])cc1", "electron_affinity_kcal_per_mol": 48.6}